# Geometry, calculated (isolated molecules, Å, at the energy minimum)

## CO[C@H]1CC[C@@H](Cl)C1=O, C6H9ClO2

Rotational constants (GHz): 2.083, 1.056, 0.873

18
C6H9ClO2
C -0.9572 -2.3491 0.0835
C 1.4143 0.4212 0.4914
H 1.8120 2.0277 -0.9682
C 1.1128 1.2159 -0.7871
H 1.1183 0.5497 -1.6479
H 2.2658 -0.2465 0.3889
C -0.9677 0.6084 0.2855
H -1.9137 -1.8682 -0.1189
H -0.8127 -3.1804 -0.5991
H -0.2995 2.6135 0.0727
O 0.1318 -1.4644 -0.1295
H -0.0136 -0.6736 1.7832
H -0.9557 -2.7157 1.1132
C -0.3053 1.7131 -0.5441
Cl -1.2220 2.1049 -2.0044
O -2.1444 0.4977 0.5066
C 0.1352 -0.3539 0.7485
H 1.6016 1.0997 1.3258

## C/N=C(\Cc1ccncc1)N(C)C, C10H15N3

Rotational constants (GHz): 1.356, 0.519, 0.457

28
C10H15N3
C -0.0982 0.8370 1.0013
H -2.1638 0.5283 -1.0222
C 0.2858 -2.6240 -0.4941
H -2.8226 2.6943 0.8570
N -1.4377 1.1591 0.8697
C 0.9455 -0.5197 -1.3768
H -0.5746 -1.1802 1.5598
C 0.2275 -0.6394 1.0591
H -0.0785 -3.2530 0.3077
C 0.4869 -1.2606 -0.2923
H 2.5499 0.6913 0.6878
N 0.7609 1.7797 1.1133
C 2.1471 1.4367 1.3798
H -2.1094 -0.7277 0.2180
C -2.2973 0.3274 0.0470
H 0.3932 -4.2319 -1.9118
H 2.7486 2.3367 1.2838
C 1.1817 -1.1650 -2.5861
H 2.2811 1.0601 2.3975
N 0.9930 -2.4708 -2.7862
H -1.4056 3.0010 -0.1758
H -1.2475 3.1100 1.5745
H 1.1083 0.5465 -1.2889
H 1.1173 -0.7656 1.6763
H -3.3337 0.5323 0.3080
C -1.7444 2.5736 0.7737
H 1.5367 -0.6014 -3.4394
C 0.5498 -3.1746 -1.7408

## C=CC[C@H]1C=CC=CC1=O, C9H10O

Rotational constants (GHz): 2.265, 0.988, 0.735

20
C9H10O
C -0.0337 2.7598 -0.0102
H -1.4271 -0.8595 0.1308
H -0.1815 -3.6551 -1.9558
H 0.9567 -2.8127 0.0147
H 0.9922 -0.0747 -1.6289
C 0.6788 0.5835 -0.8291
C 0.0314 -2.3497 -0.3145
H -0.5133 2.9900 2.0533
C 0.5302 -0.0206 0.5299
C -0.5797 -2.8181 -1.4012
H 0.5114 2.2745 -2.0731
H -0.6004 -1.5162 1.5467
C 0.1097 0.9478 1.6289
O 0.0152 0.5595 2.7808
H 1.4989 -0.4235 0.8472
C -0.1833 2.3349 1.2596
H -1.5030 -2.3782 -1.7556
H -0.2481 3.7910 -0.2583
C -0.4634 -1.2056 0.5098
C 0.4090 1.8729 -1.0751

## N#C[C@](O)(CN)OC(F)(F)F, C4H5F3N2O2

Rotational constants (GHz): 1.476, 0.978, 0.742

16
C4H5F3N2O2
H -0.8828 1.3209 -0.8072
C 1.1001 0.1363 -0.9915
C -1.0093 -0.3653 1.8921
F -0.5447 -0.7000 3.0846
C -0.4752 -1.7567 -0.7867
H 1.5155 1.7866 0.1483
O 0.0486 -0.3236 1.0447
F -1.9251 -1.2522 1.5249
N 1.1468 1.5719 -0.7671
O -1.2648 0.4269 -0.7433
F -1.6071 0.8168 2.0059
C -0.2097 -0.3616 -0.3744
H 1.9297 -0.4276 -0.5650
H 1.0509 -0.0595 -2.0603
H 1.7204 2.0339 -1.4554
N -0.5932 -2.8467 -1.1496

## O=N[C@H](F)C[C@@H]1CO1, C4H6FNO2

Rotational constants (GHz): 5.922, 1.040, 0.976

14
C4H6FNO2
H 0.4925 -1.7772 0.4896
H -1.3298 -0.2548 -0.3053
C 0.5443 0.7054 -0.6364
H -0.8807 0.9100 0.9524
C 0.0762 -0.9847 1.1147
H 1.3905 1.1838 -0.1577
C 0.2195 1.0829 -2.0083
N -1.0449 -1.6126 1.8656
F 1.0467 -0.5137 1.9461
O -0.9358 -1.5310 3.0601
H 0.8156 1.8309 -2.5134
O 0.9035 -0.1431 -1.7291
H -0.7983 0.9651 -2.3582
C -0.4996 0.1389 0.2800

## NC[C@H](Cc1ccc(Cl)cc1)c1ccco1, C13H14ClNO

Rotational constants (GHz): 0.892, 0.258, 0.222

30
C13H14ClNO
C 1.1795 -0.4205 -0.5172
C -3.5733 1.1857 -0.6736
H 1.1499 1.2750 0.6921
H 2.3263 -1.2882 1.8150
H 1.2906 -1.0198 -3.7418
H -1.6189 -1.5407 -0.3108
H -0.1672 0.2632 2.5564
C -0.1812 -0.1858 1.5616
C -1.9063 1.5587 1.0027
C 1.2427 -1.0348 -2.6678
C 2.3399 -0.2010 1.6729
C 1.2678 0.0848 -1.7728
H 1.3321 1.1284 -2.0257
H -3.5577 -0.7330 -1.6240
C -1.3984 0.2746 0.8106
O 1.1068 -1.7855 -0.5699
N 3.5589 0.2995 1.0469
C -2.9913 2.0225 0.2681
H -1.4496 2.2089 1.7383
H 2.2494 0.2601 2.6575
H -0.2096 -1.2689 1.6916
C -2.0049 -0.5438 -0.1419
Cl -4.9265 1.7522 -1.5966
H 3.6790 -0.1281 0.1368
C 1.1232 0.1931 0.8381
H -3.3837 3.0168 0.4211
H 4.3682 0.0476 1.5979
H 1.1001 -3.1880 -2.0939
C -3.0909 -0.0980 -0.8858
C 1.1450 -2.1351 -1.8861